Computed positions (Å) and forces (kJ/mol/Å, ±0.9), distorted molecules. Atoms in the order of the SMILES, hydrogens last

C=C/C=N/C(=O)CCOC

Energy above the relaxed shape: 908.4 kJ/mol

atom x y z Fx Fy Fz
C1 -1.049 -2.284 -2.728 -562.1 798.4 177.6
C2 -1.729 -1.118 -1.938 1159.4 -2035.8 653.9
C3 -1.164 -1.099 -0.481 210.2 -1335.5 -1478.4
N4 -1.533 -0.249 0.092 -380.4 1656.5 1409.0
C5 -0.995 -0.219 1.491 -574.1 -283.1 305.2
O6 -1.461 -1.205 2.256 307.1 454.1 -324.8
C7 -0.500 1.153 2.021 344.8 -488.6 -43.3
C8 0.548 1.586 1.023 395.6 -360.1 978.7
O9 1.396 0.371 1.010 154.3 320.6 -412.0
C10 2.463 0.817 -0.113 -184.3 17.8 -79.1
H11 -0.415 -2.836 -2.169 171.9 -216.3 84.6
H12 -1.341 -2.088 -3.734 73.9 -125.4 -86.7
H13 -2.015 -0.419 -2.302 -667.0 1432.7 -754.2
H14 -0.694 -1.951 -0.149 168.8 -190.3 67.4
H15 0.129 0.828 2.877 -103.7 66.9 16.9
H16 -1.180 1.882 2.158 -261.0 185.1 79.7
H17 0.060 1.768 0.260 -322.3 225.2 -786.5
H18 1.086 2.284 1.664 26.5 96.9 -140.1
H19 1.974 1.089 -1.356 96.9 -56.3 402.2
H20 2.970 -0.117 -0.259 69.1 -3.7 1.1
H21 3.107 1.697 0.285 -123.6 -159.5 -71.1

CC(=O)N[C@H]1O[C@@H]1CN

Energy above the relaxed shape: 33.2 kJ/mol

atom x y z Fx Fy Fz
C1 -0.085 -2.200 2.907 -94.1 84.6 162.7
C2 0.605 -1.552 1.758 58.7 7.4 -31.0
O3 1.798 -1.738 1.553 -72.4 19.8 -12.5
N4 -0.169 -0.696 1.001 78.2 -60.5 33.4
C5 0.343 -0.146 -0.199 -121.5 60.0 82.0
O6 -0.322 -0.483 -1.371 -64.8 -3.1 -71.6
C7 -0.449 0.883 -0.883 402.6 -54.3 -125.8
C8 0.265 1.916 -1.747 -136.2 -180.3 -73.2
N9 -0.596 2.132 -2.911 49.3 221.2 4.0
H10 0.320 -1.749 3.857 -7.8 -61.6 -88.9
H11 0.055 -3.272 2.919 21.5 -6.2 -4.0
H12 -1.172 -1.982 2.976 55.1 -18.4 -35.4
H13 -1.151 -0.670 1.179 -23.3 1.8 -6.1
H14 1.398 -0.191 -0.212 93.3 10.4 -9.6
H15 -1.359 1.153 -0.528 -263.5 54.2 96.2
H16 1.247 1.530 -2.010 24.8 12.5 18.8
H17 0.296 2.829 -1.225 40.6 108.2 71.2
H18 -0.205 2.887 -3.508 -46.9 -91.6 52.9
H19 -0.711 1.322 -3.457 6.2 -103.9 -63.1

CC(=O)NCC(=O)C(C)=O

Energy above the relaxed shape: 996.6 kJ/mol

atom x y z Fx Fy Fz
C1 0.872 1.031 -2.535 255.6 -2301.3 772.4
C2 0.508 0.709 -0.761 -863.8 685.0 -1273.4
O3 -0.561 1.269 -0.549 -62.0 -115.7 152.4
N4 1.436 0.530 -0.080 725.0 -125.7 1012.8
C5 1.338 0.451 1.329 -739.9 387.4 205.3
C6 -0.224 -0.064 1.674 -61.7 66.1 273.2
O7 -0.886 0.305 2.708 284.8 -144.2 -421.0
C8 -0.699 -1.331 0.657 -579.0 1159.7 946.5
C9 -2.048 -1.297 0.746 -885.6 188.8 -188.0
O10 0.070 -1.951 0.236 1044.1 -930.8 -678.2
H11 1.867 0.555 -2.789 -47.1 105.6 41.9
H12 0.805 1.822 -2.798 -259.8 1659.0 -530.1
H13 0.277 0.027 -2.784 14.3 302.0 -65.7
H14 2.178 0.014 -0.202 451.9 -278.6 -298.7
H15 1.147 1.426 1.859 110.6 -51.1 -76.1
H16 1.818 -0.186 1.931 288.0 -233.3 111.9
H17 -2.616 -0.088 0.051 205.9 -299.3 230.5
H18 -2.413 -1.946 -0.013 -85.2 -116.8 -32.4
H19 -2.701 -1.402 1.724 203.9 43.1 -183.4

C=CCCC(=N)c1ccc(Cl)cc1

Energy above the relaxed shape: 185.0 kJ/mol

atom x y z Fx Fy Fz
C1 -1.450 -0.701 2.525 -1.4 -3.4 -3.4
C2 -1.728 -1.533 1.522 0.7 5.4 0.4
C3 -0.709 -2.048 0.554 4.3 -54.9 27.5
C4 -0.992 -1.581 -0.883 120.2 -349.2 40.0
C5 -0.786 -0.215 -0.960 -974.7 728.4 -237.8
N6 -2.039 0.615 -1.268 481.4 -242.8 113.5
C7 0.281 0.653 -0.788 280.7 -50.6 45.0
C8 0.246 2.021 -0.502 -40.0 23.7 -1.2
C9 1.414 2.737 -0.299 -8.8 -13.5 -9.0
C10 2.638 2.079 -0.387 7.7 -2.1 -0.3
Cl11 4.101 2.969 -0.138 -2.4 -1.3 1.0
C12 2.702 0.724 -0.668 10.8 -8.6 -6.8
C13 1.521 0.017 -0.863 90.9 45.9 15.4
H14 -2.222 -0.343 3.190 0.3 -1.0 0.1
H15 -0.440 -0.355 2.700 0.6 0.5 -0.2
H16 -2.753 -1.851 1.365 0.1 -0.1 -0.6
H17 0.283 -1.720 0.866 -1.0 -0.9 -2.2
H18 -0.707 -3.140 0.560 -0.6 -2.0 6.4
H19 -1.968 -1.950 -1.200 6.3 47.3 -3.9
H20 -0.253 -2.015 -1.559 5.9 -67.6 2.4
H21 -2.845 0.004 -1.380 19.1 -48.1 7.4
H22 -0.716 2.509 -0.445 1.6 -2.3 5.3
H23 1.388 3.792 -0.073 -3.2 -1.5 -0.8
H24 3.661 0.232 -0.734 2.6 1.3 0.2
H25 1.584 -1.038 -1.084 -1.2 -2.5 1.6

CNC(=O)NC=O

Energy above the relaxed shape: 28.3 kJ/mol

atom x y z Fx Fy Fz
C1 1.500 1.245 -0.789 45.2 51.9 -12.5
N2 0.391 0.419 -0.448 -158.1 -40.3 -153.1
C3 0.268 -0.170 0.712 341.7 1.7 404.4
O4 1.154 -0.067 1.653 -293.2 -45.8 -274.7
N5 -0.853 -0.985 0.953 102.2 94.1 -53.0
C6 -1.891 -1.201 0.137 -134.2 -85.4 16.6
O7 -2.053 -0.751 -0.973 21.4 34.3 -47.0
H8 2.403 0.864 -0.322 0.2 -7.4 -13.0
H9 1.595 1.299 -1.877 4.6 -16.3 26.0
H10 1.335 2.248 -0.417 8.4 28.3 6.8
H11 -0.392 0.283 -1.095 45.6 10.9 25.6
H12 -0.824 -1.380 1.856 -10.2 -44.6 82.1
H13 -2.649 -1.872 0.592 26.6 18.5 -8.3

C=CO[C@H]([SiH3])/C=C/S

Energy above the relaxed shape: 393.6 kJ/mol

atom x y z Fx Fy Fz
C1 -2.222 1.242 0.069 1218.3 -783.4 -395.0
C2 -2.016 -0.010 -0.466 -549.3 461.9 187.6
O3 -0.932 -0.557 -0.739 628.2 -168.1 -214.7
C4 0.357 0.269 -0.897 -91.9 -26.3 445.4
Si5 1.603 -0.654 -1.868 -95.5 289.6 -243.7
C6 1.039 0.313 0.663 -681.2 -407.6 -167.5
C7 0.418 -0.445 1.676 269.0 271.5 -414.9
S8 1.336 -0.549 3.030 -114.4 -95.5 522.4
H9 -2.965 1.631 0.282 -1256.3 561.4 304.9
H10 -1.369 1.785 0.327 126.8 76.8 32.0
H11 -2.915 -0.573 -0.719 36.4 -36.2 2.5
H12 0.105 1.309 -1.182 4.4 -66.3 -3.1
H13 2.824 0.093 -1.768 68.6 41.6 17.9
H14 1.801 -1.920 -1.504 30.6 -323.7 105.4
H15 1.122 -0.504 -3.270 24.2 -36.6 1.8
H16 1.764 0.937 0.902 317.0 282.7 72.2
H17 -0.242 -1.216 1.537 -196.3 -111.1 -76.7
H18 0.124 -0.876 4.001 261.5 69.2 -176.5